Conformers, computed (isolated molecules, atoms numbered as in the SMILES, hydrogens last, from a machine-learned potential, ±0.4 kJ/mol):

C[C@H]1C[C@H](/C=C\c2cnco2)C1:

conformer	shape	energy above the lowest (kJ/mol)
1	C3-C4-C5-C6 157°; C5-C6-C7-C8 20°	0.00
2	C3-C4-C5-C6 179°; C5-C6-C7-C8 9°	0.10
3	C3-C4-C5-C6 123°; C5-C6-C7-C8 -180°	0.24
4	C3-C4-C5-C6 -178°; C5-C6-C7-C8 -179°	2.59

COC[P@@H]c1ccc(C(F)(F)F)cc1:

conformer	shape	energy above the lowest (kJ/mol)
1	C1-O2-C3-P4 175°; O2-C3-P4-C5 -55°; C3-P4-C5-C6 75°; C7-C8-C9-F10 90°	0.00
2	C1-O2-C3-P4 109°; O2-C3-P4-C5 -49°; C3-P4-C5-C6 81°; C7-C8-C9-F10 150°	3.88
3	C1-O2-C3-P4 -82°; O2-C3-P4-C5 -49°; C3-P4-C5-C6 -100°; C7-C8-C9-F10 34°	4.07
4	C1-O2-C3-P4 78°; O2-C3-P4-C5 84°; C3-P4-C5-C6 114°; C7-C8-C9-F10 87°	5.08
5	C1-O2-C3-P4 -76°; O2-C3-P4-C5 -179°; C3-P4-C5-C6 90°; C7-C8-C9-F10 92°	6.54

C#Cc1cccc(S(N)(=O)=O)c1C(=O)[C@@H]1CCNCN1:

conformer	shape	energy above the lowest (kJ/mol)
1	C6-C7-S8-N9 83°; C7-S8-N9-H25 72°; C7-C12-C13-O14 -107°; C12-C13-C15-C16 123°; C13 on C15 equatorial; hydrogen bond N9-H···N20 2.09 Å	0.00
2	C6-C7-S8-N9 103°; C7-S8-N9-H25 79°; C7-C12-C13-O14 64°; C12-C13-C15-C16 138°; C13 on C15 equatorial; hydrogen bond N9-H···O14 2.16 Å	0.82
3	C6-C7-S8-N9 107°; C7-S8-N9-H25 78°; C7-C12-C13-O14 58°; C12-C13-C15-C16 -134°; C13 on C15 equatorial; hydrogen bond N9-H···O14 2.11 Å; hydrogen bond N20-H···O10 2.18 Å	5.66
4	C6-C7-S8-N9 103°; C7-S8-N9-H25 79°; C7-C12-C13-O14 72°; C12-C13-C15-C16 6°; C13 on C15 equatorial; hydrogen bond N9-H···O14 2.21 Å	9.71
5	C6-C7-S8-N9 104°; C7-S8-N9-H25 -154°; C7-C12-C13-O14 65°; C12-C13-C15-C16 168°; hydrogen bond N9-H···O14 2.14 Å; hydrogen bond N20-H···O10 2.18 Å	15.81

C[Si](C)(C)COCOC[SiH3]:

conformer	shape	energy above the lowest (kJ/mol)
1	C1-Si2-C5-O6 60°; Si2-C5-O6-C7 166°; C5-O6-C7-O8 70°; O6-C7-O8-C9 73°; C7-O8-C9-Si10 -58°	0.00
2	C1-Si2-C5-O6 -165°; Si2-C5-O6-C7 -66°; C5-O6-C7-O8 85°; O6-C7-O8-C9 70°; C7-O8-C9-Si10 174°	6.82
3	C1-Si2-C5-O6 -58°; Si2-C5-O6-C7 -99°; C5-O6-C7-O8 -71°; O6-C7-O8-C9 -69°; C7-O8-C9-Si10 50°	7.02
4	C1-Si2-C5-O6 59°; Si2-C5-O6-C7 -103°; C5-O6-C7-O8 -67°; O6-C7-O8-C9 -64°; C7-O8-C9-Si10 177°	7.03
5	C1-Si2-C5-O6 59°; Si2-C5-O6-C7 176°; C5-O6-C7-O8 68°; O6-C7-O8-C9 -178°; C7-O8-C9-Si10 178°	10.77

C1CSCO[C@@H](CCc2nn[nH]n2)C1:

conformer	shape	energy above the lowest (kJ/mol)
1	O5-C6-C7-C8 -60°; C6-C7-C8-C9 -63°; C7-C8-C9-N10 102°	0.00
2	O5-C6-C7-C8 -65°; C6-C7-C8-C9 71°; C7-C8-C9-N10 -116°	4.32
3	O5-C6-C7-C8 -57°; C6-C7-C8-C9 73°; C7-C8-C9-N10 47°	10.48
4	O5-C6-C7-C8 -172°; C6-C7-C8-C9 175°; C7-C8-C9-N10 -76°	10.79
5	O5-C6-C7-C8 58°; C6-C7-C8-C9 78°; C7-C8-C9-N10 -130°	11.21

NCCOC(=O)c1cccc(C2CC2)c1:

conformer	shape	energy above the lowest (kJ/mol)
1	H16-N1-C2-C3 -56°; N1-C2-C3-O4 62°; C2-C3-O4-C5 -176°; C3-O4-C5-O6 0°; O4-C5-C7-C8 2°	0.00
2	H16-N1-C2-C3 -167°; N1-C2-C3-O4 -180°; C2-C3-O4-C5 83°; C3-O4-C5-O6 0°; O4-C5-C7-C8 -2°	2.95
3	H16-N1-C2-C3 -56°; N1-C2-C3-O4 62°; C2-C3-O4-C5 -176°; C3-O4-C5-O6 0°; O4-C5-C7-C8 -178°	4.94
4	H16-N1-C2-C3 62°; N1-C2-C3-O4 62°; C2-C3-O4-C5 -176°; C3-O4-C5-O6 0°; O4-C5-C7-C8 2°	5.08
5	H16-N1-C2-C3 -179°; N1-C2-C3-O4 62°; C2-C3-O4-C5 84°; C3-O4-C5-O6 1°; O4-C5-C7-C8 176°	5.48